## Enthalpies of isomers of C4H8BrNO (calculated, gas phase, 298.15 K, ±1.4 kJ/mol)

isomer: relative enthalpy (kJ/mol)
- CC/C(CBr)=N\O: 209
- C[C@@H](CBr)C(N)=O: 0
- N=C(CBr)CCO: 111